# Effects of one substituent, calculated (gas phase, 298.15 K, ±2 kJ/mol)

## Bond dissociation enthalpy

| substituent | molecule | product | bond dissociation enthalpy (kJ/mol) |
| --- | --- | --- | --- |
| phenyl | CC(C)C(N)C(=O)NCc1ccccc1 | CC(C)C(N)C(=O)[N]Cc1ccccc1 + [H] | 453.9 |
| cyclopropyl | CC(C)C(N)C(=O)NCC1CC1 | CC(C)C(N)C(=O)[N]CC1CC1 + [H] | 454.0 |
| methylthio | CSCNC(=O)C(N)C(C)C | CSC[N]C(=O)C(N)C(C)C + [H] | 454.8 |
| tert-butyl | CC(C)C(N)C(=O)NCC(C)(C)C | CC(C)C(N)C(=O)[N]CC(C)(C)C + [H] | 455.0 |
| ethyl | CCCNC(=O)C(N)C(C)C | CCC[N]C(=O)C(N)C(C)C + [H] | 455.1 |
| H | CNC(=O)C(N)C(C)C | C[N]C(=O)C(N)C(C)C + [H] | 455.1 |
| methyl | CCNC(=O)C(N)C(C)C | CC[N]C(=O)C(N)C(C)C + [H] | 455.3 |
| isopropenyl | C=C(C)CNC(=O)C(N)C(C)C | C=C(C)C[N]C(=O)C(N)C(C)C + [H] | 457.0 |
| hydroxymethyl | CC(C)C(N)C(=O)NCCO | CC(C)C(N)C(=O)[N]CCO + [H] | 457.5 |
| benzyl | CC(C)C(N)C(=O)NCCc1ccccc1 | CC(C)C(N)C(=O)[N]CCc1ccccc1 + [H] | 457.9 |
| 4-methoxyphenyl | COc1ccc(CNC(=O)C(N)C(C)C)cc1 | COc1ccc(C[N]C(=O)C(N)C(C)C)cc1 + [H] | 458.2 |
| aminomethyl | CC(C)C(N)C(=O)NCCN | CC(C)C(N)C(=O)[N]CCN + [H] | 459.2 |
| isopropyl | CC(C)CNC(=O)C(N)C(C)C | CC(C)C[N]C(=O)C(N)C(C)C + [H] | 459.7 |
| vinyl | C=CCNC(=O)C(N)C(C)C | C=CC[N]C(=O)C(N)C(C)C + [H] | 459.9 |
| methoxy | COCNC(=O)C(N)C(C)C | COC[N]C(=O)C(N)C(C)C + [H] | 460.1 |
| dimethylamino | CC(C)C(N)C(=O)NCN(C)C | CC(C)C(N)C(=O)[N]CN(C)C + [H] | 460.4 |
| ethynyl | C#CCNC(=O)C(N)C(C)C | C#CC[N]C(=O)C(N)C(C)C + [H] | 460.8 |
| mercapto | CC(C)C(N)C(=O)NCS | CC(C)C(N)C(=O)[N]CS + [H] | 462.0 |
| carboxy | CC(C)C(N)C(=O)NCC(=O)O | CC(C)C(N)C(=O)[N]CC(=O)O + [H] | 462.4 |
| acetyl | CC(=O)CNC(=O)C(N)C(C)C | CC(=O)C[N]C(=O)C(N)C(C)C + [H] | 462.7 |
| acetoxy | CC(=O)OCNC(=O)C(N)C(C)C | CC(=O)OC[N]C(=O)C(N)C(C)C + [H] | 464.4 |
| carbamoyl | CC(C)C(N)C(=O)NCC(N)=O | CC(C)C(N)C(=O)[N]CC(N)=O + [H] | 465.2 |
| methoxycarbonyl | COC(=O)CNC(=O)C(N)C(C)C | COC(=O)C[N]C(=O)C(N)C(C)C + [H] | 465.3 |
| bromo | CC(C)C(N)C(=O)NCBr | CC(C)C(N)C(=O)[N]CBr + [H] | 465.4 |
| acetamido | CC(=O)NCNC(=O)C(N)C(C)C | CC(=O)NC[N]C(=O)C(N)C(C)C + [H] | 465.6 |
| amino | CC(C)C(N)C(=O)NCN | CC(C)C(N)C(=O)[N]CN + [H] | 465.7 |
| hydroxy | CC(C)C(N)C(=O)NCO | CC(C)C(N)C(=O)[N]CO + [H] | 466.6 |
| cyano | CC(C)C(N)C(=O)NCC#N | CC(C)C(N)C(=O)[N]CC#N + [H] | 466.7 |
| fluoro | CC(C)C(N)C(=O)NCF | CC(C)C(N)C(=O)[N]CF + [H] | 466.7 |
| methylsulfonyl | CC(C)C(N)C(=O)NCS(C)(=O)=O | CC(C)C(N)C(=O)[N]CS(C)(=O)=O + [H] | 468.0 |
| trifluoromethyl | CC(C)C(N)C(=O)NCC(F)(F)F | CC(C)C(N)C(=O)[N]CC(F)(F)F + [H] | 468.5 |
| formyl | CC(C)C(N)C(=O)NCC=O | CC(C)C(N)C(=O)[N]CC=O + [H] | 469.8 |
| chloro | CC(C)C(N)C(=O)NCCl | CC(C)C(N)C(=O)[N]CCl + [H] | 472.8 |
| nitro | CC(C)C(N)C(=O)NC[N+](=O)[O-] | CC(C)C(N)C(=O)[N]C[N+](=O)[O-] + [H] | 474.3 |

## Loss of hydrogen from the alcohol

| substituent | molecule | product | reaction enthalpy (kJ/mol) |
| --- | --- | --- | --- |
| ethyl | CCCC(O)Cc1ccccc1 | CCCC(=O)Cc1ccccc1 + [H][H] | 60.1 |
| 4-chlorophenyl | OC(Cc1ccccc1)Cc1ccc(Cl)cc1 | O=C(Cc1ccccc1)Cc1ccc(Cl)cc1 + [H][H] | 63.1 |
| cyclopropyl | OC(Cc1ccccc1)CC1CC1 | O=C(Cc1ccccc1)CC1CC1 + [H][H] | 64.6 |
| H | CC(O)Cc1ccccc1 | CC(=O)Cc1ccccc1 + [H][H] | 64.9 |
| methoxymethyl | COCCC(O)Cc1ccccc1 | COCCC(=O)Cc1ccccc1 + [H][H] | 64.9 |
| amino | NCC(O)Cc1ccccc1 | NCC(=O)Cc1ccccc1 + [H][H] | 68.5 |
| mercapto | OC(CS)Cc1ccccc1 | O=C(CS)Cc1ccccc1 + [H][H] | 70.6 |
| methylsulfonyl | CS(=O)(=O)CC(O)Cc1ccccc1 | CS(=O)(=O)CC(=O)Cc1ccccc1 + [H][H] | 73.5 |
| cyano | N#CCC(O)Cc1ccccc1 | N#CCC(=O)Cc1ccccc1 + [H][H] | 73.6 |
| acetyl | CC(=O)CC(O)Cc1ccccc1 | CC(=O)CC(=O)Cc1ccccc1 + [H][H] | 74.1 |
| formyl | O=CCC(O)Cc1ccccc1 | O=CCC(=O)Cc1ccccc1 + [H][H] | 74.4 |
| nitro | O=[N+]([O-])CC(O)Cc1ccccc1 | O=C(Cc1ccccc1)C[N+](=O)[O-] + [H][H] | 83.1 |

## Proton affinity

| substituent | molecule | product | proton affinity (kJ/mol) |
| --- | --- | --- | --- |
| nitro | O=[N+]([O-])c1ccncc1O | O=[N+]([O-])c1cc[nH+]cc1O | 878.6 |
| cyano | N#Cc1ccncc1O | N#Cc1cc[nH+]cc1O | 884.5 |
| trifluoromethyl | Oc1cnccc1C(F)(F)F | Oc1c[nH+]ccc1C(F)(F)F | 899.0 |
| methylsulfonyl | CS(=O)(=O)c1ccncc1O | CS(=O)(=O)c1cc[nH+]cc1O | 902.3 |
| formyl | O=Cc1ccncc1O | O=Cc1cc[nH+]cc1O | 907.0 |
| carboxy | O=C(O)c1ccncc1O | O=C(O)c1cc[nH+]cc1O | 916.4 |
| fluoro | Oc1cnccc1F | Oc1c[nH+]ccc1F | 916.9 |
| chloro | Oc1cnccc1Cl | Oc1c[nH+]ccc1Cl | 919.0 |
| bromo | Oc1cnccc1Br | Oc1c[nH+]ccc1Br | 920.9 |
| acetyl | CC(=O)c1ccncc1O | CC(=O)c1cc[nH+]cc1O | 921.1 |
| carbamoyl | NC(=O)c1ccncc1O | NC(=O)c1cc[nH+]cc1O | 925.0 |
| methoxycarbonyl | COC(=O)c1ccncc1O | COC(=O)c1cc[nH+]cc1O | 928.8 |
| H | Oc1cccnc1 (3-hydroxypyridine) | Oc1ccc[nH+]c1 | 930.6 |
| ethynyl | C#Cc1ccncc1O | C#Cc1cc[nH+]cc1O | 931.8 |
| mercapto | Oc1cnccc1S | Oc1c[nH+]ccc1S | 939.1 |
| acetoxy | CC(=O)Oc1ccncc1O | CC(=O)Oc1cc[nH+]cc1O | 941.9 |
| vinyl | C=Cc1ccncc1O | C=Cc1cc[nH+]cc1O | 944.0 |
| hydroxy | Oc1ccncc1O | Oc1cc[nH+]cc1O | 945.1 |
| methyl | Cc1ccncc1O | Cc1cc[nH+]cc1O | 946.4 |
| hydroxymethyl | OCc1ccncc1O | OCc1cc[nH+]cc1O | 950.0 |
| ethyl | CCc1ccncc1O | CCc1cc[nH+]cc1O | 950.5 |
| tert-butyl | CC(C)(C)c1ccncc1O | CC(C)(C)c1cc[nH+]cc1O | 952.1 |
| methylthio | CSc1ccncc1O | CSc1cc[nH+]cc1O | 952.4 |
| cyclopropyl | Oc1cnccc1C1CC1 | Oc1c[nH+]ccc1C1CC1 | 955.5 |
| isopropyl | CC(C)c1ccncc1O | CC(C)c1cc[nH+]cc1O | 955.6 |
| acetamido | CC(=O)Nc1ccncc1O | CC(=O)Nc1cc[nH+]cc1O | 957.0 |
| phenyl | Oc1cnccc1-c1ccccc1 | Oc1c[nH+]ccc1-c1ccccc1 | 957.4 |
| methoxy | COc1ccncc1O | COc1cc[nH+]cc1O | 962.2 |
| benzyl | Oc1cnccc1Cc1ccccc1 | Oc1c[nH+]ccc1Cc1ccccc1 | 962.8 |
| aminomethyl | NCc1ccncc1O | NCc1cc[nH+]cc1O | 964.9 |
| amino | Nc1ccncc1O | Nc1cc[nH+]cc1O | 980.5 |
| dimethylamino | CN(C)c1ccncc1O | CN(C)c1cc[nH+]cc1O | 981.4 |